# Calculated interaction energies of C#CCC(N)=O and CCO (ethanol), O···H (gas phase, molecules kept rigid in the shapes that they have in contact, zero with the same shapes far apart, ±0.1 kcal/mol)

distance (Å),energy (kcal/mol)
1.48,-4.4
1.68,-9.8
1.88,-11.0
2.08,-10.4
2.28,-9.0
2.58,-6.8
2.88,-4.9
3.38,-2.9
3.88,-1.7
4.88,-0.7
5.88,-0.3
7.88,-0.1